## Computed bond dissociation enthalpies (isolated molecules, 298.15 K, ±2 kJ/mol)

### C(=NC12CCCCC1NCCC2)c1ccncc1

bond: radicals formed, bond dissociation enthalpy (kJ/mol)
- C-N: [N]=Cc1ccncc1 + C1CCC2NCCC[C]2C1, 325
- C-C: [CH]=NC12CCCCC1NCCC2 + [c]1ccncc1, 435
- C-H: [C](=NC12CCCCC1NCCC2)c1ccncc1 + [H], 401
- C-H: [CH]1CCCC2NCCCC12N=Cc1ccncc1 + [H], 425
- C-H: [CH]1CCC2NCCCC2(N=Cc2ccncc2)C1 + [H], 421
- C-H: [CH]1CCC2(N=Cc3ccncc3)CCCNC2C1 + [H], 413
- C-H: [CH]1CCCC2(N=Cc3ccncc3)CCCNC12 + [H], 418
- C-H: C(=NC12CCCC[C]1NCCC2)c1ccncc1 + [H], 373
- N-H: C(=NC12CCCCC1[N]CCC2)c1ccncc1 + [H], 396
- C-H: [CH]1CCC2(N=Cc3ccncc3)CCCCC2N1 + [H], 390
- C-H: [CH]1CNC2CCCCC2(N=Cc2ccncc2)C1 + [H], 416
- C-H: [CH]1CCNC2CCCCC12N=Cc1ccncc1 + [H], 420
- C-H: [c]1cnccc1C=NC12CCCCC1NCCC2 + [H], 492
- C-H: [c]1cc(C=NC23CCCCC2NCCC3)ccn1 + [H], 453

### CC(C)(C)c1cc(F)n[nH]1

- C-C: [CH3] + C[C](C)c1cc(F)n[nH]1, 318
- C-C: C[C](C)C + Fc1c[c][nH]n1, 451
- C-F: CC(C)(C)c1c[c]n[nH]1 + [F], 542
- C-H: [CH2]C(C)(C)c1cc(F)n[nH]1 + [H], 427
- C-H: CC(C)(C)c1[c]c(F)n[nH]1 + [H], 509
- N-H: CC(C)(C)C1=CC(F)=N[N]1 + [H], 426

### C#CC(C)CBr

- C-C: [C]#C + C[CH]CBr, 501
- C-C: C#C[CH]CBr + [CH3], 326
- C-C: C#C[CH]C + [CH2]Br, 324
- C-Br: C#CC([CH2])C + [Br], 301
- C-H: [C]#CC(C)CBr + [H], 558
- C-H: C#C[C](C)CBr + [H], 358
- C-H: C#CC([CH2])CBr + [H], 431
- C-H: C#CC(C)[CH]Br + [H], 418

### CC#CCC1CC1

- C-C: [CH3] + [C]#CCC1CC1, 524
- C-C: [C]#CC + [CH2]C1CC1, 508
- C-C: [CH2]C#CC + [CH]1CC1, 364
- C-H: [CH2]C#CCC1CC1 + [H], 380
- C-H: CC#C[CH]C1CC1 + [H], 360
- C-H: CC#CC[C]1CC1 + [H], 447
- C-H: CC#CCC1[CH]C1 + [H], 455

### CCc1nccc(Cc2ccccc2)n1

- C-C: [CH3] + [CH2]c1nccc(Cc2ccccc2)n1, 337
- C-C: [CH2]C + [c]1nccc(Cc2ccccc2)n1, 425
- C-C: CCc1n[c]ccn1 + [CH2]c1ccccc1, 365
- C-C: [CH2]c1ccnc(CC)n1 + [c]1ccccc1, 390
- C-H: [CH2]Cc1nccc(Cc2ccccc2)n1 + [H], 428
- C-H: C[CH]c1nccc(Cc2ccccc2)n1 + [H], 371
- C-H: CCc1n[c]cc(Cc2ccccc2)n1 + [H], 444
- C-H: CCc1nc[c]c(Cc2ccccc2)n1 + [H], 479
- C-H: CCc1nccc([CH]c2ccccc2)n1 + [H], 345
- C-H: CCc1nccc(Cc2[c]cccc2)n1 + [H], 471
- C-H: CCc1nccc(Cc2c[c]ccc2)n1 + [H], 472
- C-H: CCc1nccc(Cc2cc[c]cc2)n1 + [H], 473

### CSc1ccc(F)s1

- C-S: [CH3] + Fc1ccc([S])s1, 255
- C-S: C[S] + Fc1cc[c]s1, 382
- C-F: CSc1cc[c]s1 + [F], 515
- C-H: [CH2]Sc1ccc(F)s1 + [H], 397
- C-H: CSc1[c]cc(F)s1 + [H], 485
- C-H: CSc1c[c]c(F)s1 + [H], 492